Conformers, computed (isolated molecules, atoms numbered as in the SMILES, hydrogens last, ±0.004 eV)

Cc1cc(OCc2ncc3ccccc3n2)c2ncoc2c1

conformer	shape	ΔE (eV)
1	C3-C4-O5-C6 -175°; C4-O5-C6-C7 70°; O5-C6-C7-N8 179°	0.000
2	C3-C4-O5-C6 177°; C4-O5-C6-C7 -70°; O5-C6-C7-N8 178°	0.002
3	C3-C4-O5-C6 173°; C4-O5-C6-C7 -69°; O5-C6-C7-N8 -178°	0.004
4	C3-C4-O5-C6 180°; C4-O5-C6-C7 -74°; O5-C6-C7-N8 3°	0.045
5	C3-C4-O5-C6 179°; C4-O5-C6-C7 -74°; O5-C6-C7-N8 3°	0.047

Cc1cc(Oc2cncnc2CC(O)O)ccc1C(=O)O

conformer	shape	ΔE (eV)
1	C3-C4-O5-C6 -12°; C4-O5-C6-C7 -97°; N10-C11-C12-C13 45°; C11-C12-C13-O14 58°; C12-C13-O14-H31 -172°; hydrogen bond O15-H···N10 1.96 Å	0.000
2	C3-C4-O5-C6 13°; C4-O5-C6-C7 -110°; N10-C11-C12-C13 -47°; C11-C12-C13-O14 66°; C12-C13-O14-H31 -45°; hydrogen bond O14-H···N10 1.97 Å	0.046
3	C3-C4-O5-C6 158°; C4-O5-C6-C7 -64°; N10-C11-C12-C13 67°; C11-C12-C13-O14 61°; C12-C13-O14-H31 -178°	0.086
4	C3-C4-O5-C6 15°; C4-O5-C6-C7 -111°; N10-C11-C12-C13 -14°; C11-C12-C13-O14 67°; C12-C13-O14-H31 -59°; hydrogen bond O14-H···N10 2.13 Å	0.091
5	C3-C4-O5-C6 170°; C4-O5-C6-C7 110°; N10-C11-C12-C13 54°; C11-C12-C13-O14 64°; C12-C13-O14-H31 -174°	0.113

Cc1cc(P(C)C)c(Cl)cc1F

conformer	shape	ΔE (eV)
1	C3-C4-P5-C6 -6°	0.000
2	C3-C4-P5-C6 52°	0.071
3	C3-C4-P5-C6 128°	0.072

Cc1cc(P(C)C)c(P(C)C)c2ccccc12

conformer	shape	ΔE (eV)
1	C3-C4-P5-C6 4°; C4-C8-P9-C10 126°	0.000
2	C3-C4-P5-C6 -54°; C4-C8-P9-C10 -50°	0.033
3	C3-C4-P5-C6 -43°; C4-C8-P9-C10 121°	0.128

Cc1cc(S(=O)(=O)[C@@]23CC[C@@H]2CS[C@@H]3C)cc2nccnc12

conformer	shape	ΔE (eV)
1	C3-C4-S5-O6 154°; C4-S5-C8-C9 -170°	0.000
2	C3-C4-S5-O6 -160°; C4-S5-C8-C9 -169°	0.010
3	C3-C4-S5-O6 168°; C4-S5-C8-C9 83°	0.011
4	C3-C4-S5-O6 -149°; C4-S5-C8-C9 81°	0.012
5	C3-C4-S5-O6 155°; C4-S5-C8-C9 -51°	0.026

Cc1cc(S(=O)(=O)[C@@]23CC[C@@H]2CS[C@H]3C)cc2nccnc12

conformer	shape	ΔE (eV)
1	C3-C4-S5-O6 -152°; C4-S5-C8-C9 -41°	0.000
2	C3-C4-S5-O6 28°; C4-S5-C8-C9 -43°	0.009
3	C3-C4-S5-O6 45°; C4-S5-C8-C9 82°	0.035
4	C3-C4-S5-O6 -6°; C4-S5-C8-C9 81°	0.041
5	C3-C4-S5-O6 -166°; C4-S5-C8-C9 65°	0.048